# Acidities, computed (gas phase, 298.15 K, from a machine-learned potential, ±0.03 eV)

## O=C(CC(F)(F)F)Nc1cccc(C(=O)O)c1

ion formed: atom, deprotonation enthalpy (eV)
O=C(CC(F)(F)F)[N-]c1cccc(C(=O)O)c1: N, 14.513
O=C(CC(F)(F)F)Nc1cccc(C(=O)[O-])c1: O, 14.525
O=C([CH-]C(F)(F)F)Nc1cccc(C(=O)O)c1: C, 14.951

## O=C(NC1CC1Sc1ccsc1)c1ccnnc1

O=C([N-]C1CC1Sc1ccsc1)c1ccnnc1: N, 14.364

## C=CCCC(=O)CC(C)C

C=CC[CH-]C(=O)CC(C)C: C, 15.664
C=CCCC(=O)[CH-]C(C)C: C, 15.701

## NC(=O)C1CCC=CC1C(F)F

[NH-]C(=O)C1CCC=CC1C(F)F: N, 15.291
NC(=O)[C-]1CCC=CC1C(F)F: C, 15.802

## COc1ccc(C[N+](=O)[O-])cc1

COc1ccc([CH-][N+](=O)[O-])cc1: C, 14.924

## NC(=O)C1CCC2(C(=O)NC3CCCC3)CCOC2C1

NC(=O)C1CCC2(C(=O)[N-]C3CCCC3)CCOC2C1: N, 14.899
[NH-]C(=O)C1CCC2(C(=O)NC3CCCC3)CCOC2C1: N, 14.996
NC(=O)[C-]1CCC2(C(=O)NC3CCCC3)CCOC2C1: C, 15.532

## CS(=O)(=O)c1ncc[nH]1

CS(=O)(=O)c1ncc[n-]1: N, 14.374
[CH2-]S(=O)(=O)c1ncc[nH]1: C, 15.516

## CC1(NC(=O)Nc2ncns2)CCC2(NO)CCOC2(F)O1

CC1(NC(=O)[N-]c2ncns2)CCC2(NO)CCOC2(F)O1: N, 14.430
CC1([N-]C(=O)Nc2ncns2)CCC2(NO)CCOC2(F)O1: N, 14.552
CC1(NC(=O)Nc2ncns2)CCC2(N[O-])CCOC2(F)O1: O, 15.731